Bond lengths and angles (computed, gas phase, atoms numbered as in the SMILES, hydrogens last)

C=CO[C@@H](/C=C\S)S(C)(=O)=O

bond: length (Å)
- C1=C2: 1.326
- C2-O3: 1.376
- O3-C4: 1.402
- C4-C5: 1.489
- C5=C6: 1.338
- C6-S7: 1.750
- C4-S8: 1.821
- S8-C9: 1.763
- S8=O10: 1.438
- S8=O11: 1.433

angle: value (degrees)
- C1-C2-O3: 120.5
- C2-O3-C4: 116.6
- O3-C4-C5: 107.8
- O3-C4-S8: 109.4
- C5-C4-S8: 113.0
- C4-C5-C6: 125.9
- C5-C6-S7: 128.3
- C4-S8-C9: 103.8
- C4-S8-O10: 106.9
- C4-S8-O11: 107.7
- C9-S8-O10: 109.2
- C9-S8-O11: 108.4
- O10-S8-O11: 119.7

O=C1OC[C@@H](CCO)[C@@H]1Oc1ccccc1

bond: length (Å)
- O1=C2: 1.194
- C2-O3: 1.351
- O3-C4: 1.441
- C4-C5: 1.523
- C5-C6: 1.520
- C6-C7: 1.524
- C7-O8: 1.415
- C5-C9: 1.517
- C9-O10: 1.410
- O10-C11: 1.379
- C11:C12: 1.389
- C12:C13: 1.393
- C13:C14: 1.389
- C14:C15: 1.392
- C15:C16: 1.388
- C9-C2: 1.530
- C16:C11: 1.391

angle: value (degrees)
- O1-C2-O3: 123.3
- O1-C2-C9: 127.9
- O3-C2-C9: 108.9
- C2-O3-C4: 110.1
- O3-C4-C5: 105.8
- C4-C5-C6: 114.5
- C4-C5-C9: 100.9
- C6-C5-C9: 115.8
- C5-C6-C7: 112.8
- C6-C7-O8: 112.5
- C5-C9-O10: 110.8
- C5-C9-C2: 102.7
- O10-C9-C2: 113.4
- C9-O10-C11: 117.9

O=C1OC[C@@H](CCO)[C@H]1Oc1ccccc1

bond: length (Å)
- O1=C2: 1.196
- C2-O3: 1.352
- O3-C4: 1.438
- C4-C5: 1.526
- C5-C6: 1.519
- C6-C7: 1.519
- C7-O8: 1.418
- C5-C9: 1.522
- C9-O10: 1.421
- O10-C11: 1.373
- C11:C12: 1.393
- C12:C13: 1.387
- C13:C14: 1.392
- C14:C15: 1.388
- C15:C16: 1.393
- C9-C2: 1.534
- C16:C11: 1.390

angle: value (degrees)
- O1-C2-O3: 122.8
- O1-C2-C9: 128.1
- O3-C2-C9: 109.1
- C2-O3-C4: 110.3
- O3-C4-C5: 105.5
- C4-C5-C6: 113.6
- C4-C5-C9: 101.0
- C6-C5-C9: 116.7
- C5-C6-C7: 113.8
- C6-C7-O8: 113.4
- C5-C9-O10: 108.1
- C5-C9-C2: 101.9
- O10-C9-C2: 109.2
- C9-O10-C11: 118.1

C=C[C@@H](C(=O)c1ccccc1C)[C@@H]1CCSC[C@@H]1Oc1cnsc1

bond: length (Å)
- C1=C2: 1.332
- C2-C3: 1.507
- C3-C4: 1.528
- C4=O5: 1.214
- C4-C6: 1.498
- C6:C7: 1.397
- C7:C8: 1.386
- C8:C9: 1.390
- C9:C10: 1.388
- C10:C11: 1.396
- C11-C12: 1.507
- C3-C13: 1.534
- C13-C14: 1.530
- C14-C15: 1.521
- C15-S16: 1.806
- S16-C17: 1.801
- C17-C18: 1.523
- C18-O19: 1.433
- O19-C20: 1.362
- C20:C21: 1.421
- C21:N22: 1.318
- N22:S23: 1.647
- S23:C24: 1.697
- C11:C6: 1.402
- C18-C13: 1.523
- C24:C20: 1.370

angle: value (degrees)
- C1-C2-C3: 124.1
- C2-C3-C4: 104.8
- C2-C3-C13: 112.3
- C4-C3-C13: 111.6
- C3-C4-O5: 120.6
- C3-C4-C6: 118.3
- O5-C4-C6: 120.7
- C4-C6-C7: 115.9
- C4-C6-C11: 123.9
- C7-C6-C11: 120.3
- C6-C7-C8: 120.8
- C7-C8-C9: 119.3
- C8-C9-C10: 119.9
- C9-C10-C11: 121.7

C=C[C@@H](C(=O)c1ccccc1C)[C@H]1CCSC[C@H]1Oc1cnsc1

bond: length (Å)
- C1=C2: 1.332
- C2-C3: 1.500
- C3-C4: 1.531
- C4=O5: 1.217
- C4-C6: 1.491
- C6:C7: 1.398
- C7:C8: 1.387
- C8:C9: 1.388
- C9:C10: 1.390
- C10:C11: 1.395
- C11-C12: 1.503
- C3-C13: 1.544
- C13-C14: 1.527
- C14-C15: 1.521
- C15-S16: 1.806
- S16-C17: 1.801
- C17-C18: 1.523
- C18-O19: 1.432
- O19-C20: 1.364
- C20:C21: 1.421
- C21:N22: 1.318
- N22:S23: 1.648
- S23:C24: 1.697
- C11:C6: 1.410
- C18-C13: 1.527
- C24:C20: 1.371

angle: value (degrees)
- C1-C2-C3: 123.7
- C2-C3-C4: 108.4
- C2-C3-C13: 112.6
- C4-C3-C13: 107.5
- C3-C4-O5: 118.6
- C3-C4-C6: 119.8
- O5-C4-C6: 121.5
- C4-C6-C7: 119.5
- C4-C6-C11: 120.7
- C7-C6-C11: 119.8
- C6-C7-C8: 121.2
- C7-C8-C9: 119.3
- C8-C9-C10: 119.9
- C9-C10-C11: 121.9